Conformers, calculated (isolated molecules, atoms numbered as in the SMILES, hydrogens last, machine-learned potential, ±0.004 eV):

C/N=C(/Cc1ccccc1)c1ccccc1:

conformer	shape	ΔE (eV)
1	N2-C3-C4-C5 112°; C3-C4-C5-C6 102°; N2-C3-C11-C12 -71°	0.000
2	N2-C3-C4-C5 -110°; C3-C4-C5-C6 -103°; N2-C3-C11-C12 72°	0.000
3	N2-C3-C4-C5 -112°; C3-C4-C5-C6 -107°; N2-C3-C11-C12 67°	0.001
4	N2-C3-C4-C5 114°; C3-C4-C5-C6 108°; N2-C3-C11-C12 -64°	0.002
5	N2-C3-C4-C5 -112°; C3-C4-C5-C6 -110°; N2-C3-C11-C12 -83°	0.003

C/N=C(\Cc1ccccc1)c1ccccc1:

conformer	shape	ΔE (eV)
1	N2-C3-C4-C5 -96°; C3-C4-C5-C6 -157°; N2-C3-C11-C12 -14°	0.000
2	N2-C3-C4-C5 73°; C3-C4-C5-C6 35°; N2-C3-C11-C12 20°	0.021